Tautomeric equilibria (calculated, gas phase, 298.15 K, machine-learned potential, ±0.02 eV)

tautomer A                  tautomer B                  ΔH (A to B) (eV)  ΔG (A to B) (eV)
FC1=CNC(=Cc2ccccc2)N1       Fc1c[nH]c(Cc2ccccc2)n1      -1.168            -1.170
Fc1cnc(Cc2ccccc2)[nH]1      Fc1c[nH]c(Cc2ccccc2)n1      -0.214            -0.208
COCS(=O)(=O)NC=C(O)O        COCS(=O)(=O)NCC(=O)O        -0.796            -0.795
N=C(O)C1CCC(Cl)CC1          NC(=O)C1CCC(Cl)CC1          -0.526            -0.568
NC(O)=C1CCC(Cl)CC1          NC(=O)C1CCC(Cl)CC1          -1.041            -1.069
OC(C=CC(O)CF)=Cc1ccccc1     O=C(C=CC(O)CF)Cc1ccccc1     -0.180            -0.193
C=CCC=CC=[N+]([O-])O        C=CCC=CC[N+](=O)[O-]        -0.272            -0.276
N=C(O)c1ccnc(C(=O)O)n1      NC(=O)c1ccnc(C(=O)O)n1      -0.523            -0.541
O=C(O)C=CNCC(F)(F)F         O=C(O)CC=NCC(F)(F)F         0.127             0.095
OC(O)=CC=NCC(F)(F)F         O=C(O)CC=NCC(F)(F)F         -0.274            -0.330
CC(C)(C)C1CCC(C#N)C(=CO)C1  CC(C)(C)C1CCC(C#N)C(C=O)C1  -0.336            -0.322